# Conformers (computed, isolated molecules, atoms numbered as in the SMILES, hydrogens last, machine-learned potential, ±0.004 eV)

## C[C@@H](N)c1cc(/N=N/[C@@H]2CCC[C@@]3(O)CCOC[C@@H]23)[nH]n1

conformer  shape                                                                                                                                relative energy (eV)
1          C1-C2-N3-H26 -59°; C1-C2-C4-C5 -159°; C5-C6-N7-N8 179°; N7-N8-C9-C10 -119°; C12-C13-O14-H36 -170°; hydrogen bond O14-H···O17 2.22 Å  0.000
2          C1-C2-N3-H26 61°; C1-C2-C4-C5 39°; C5-C6-N7-N8 178°; N7-N8-C9-C10 -113°; C12-C13-O14-H36 -82°; hydrogen bond O14-H···N8 2.12 Å       0.006
3          C1-C2-N3-H26 64°; C1-C2-C4-C5 59°; C5-C6-N7-N8 1°; N7-N8-C9-C10 -116°; C12-C13-O14-H36 -170°; hydrogen bond O14-H···O17 2.22 Å       0.035
4          C1-C2-N3-H26 -41°; C1-C2-C4-C5 89°; C5-C6-N7-N8 178°; N7-N8-C9-C10 -122°; C12-C13-O14-H36 -170°; hydrogen bond O14-H···O17 2.22 Å    0.038
5          C1-C2-N3-H26 -54°; C1-C2-C4-C5 156°; C5-C6-N7-N8 179°; N7-N8-C9-C10 -127°; C12-C13-O14-H36 68°                                       0.048

## C[C@@H](N)c1cc(/N=N/[C@H]2CCC[C@@]3(O)CCOC[C@H]23)[nH]n1

conformer  shape                                                                                                                              relative energy (eV)
1          C1-C2-N3-H26 -179°; C1-C2-C4-C5 66°; C5-C6-N7-N8 -179°; N7-N8-C9-C10 123°; C12-C13-O14-H36 173°; hydrogen bond O14-H···O17 2.10 Å  0.000
2          C1-C2-N3-H26 -179°; C1-C2-C4-C5 78°; C5-C6-N7-N8 -1°; N7-N8-C9-C10 122°; C12-C13-O14-H36 173°; hydrogen bond O14-H···O17 2.09 Å    0.034
3          C1-C2-N3-H26 57°; C1-C2-C4-C5 -150°; C5-C6-N7-N8 1°; N7-N8-C9-C10 120°; C12-C13-O14-H36 173°; hydrogen bond O14-H···O17 2.10 Å     0.043
4          C1-C2-N3-H26 63°; C1-C2-C4-C5 -67°; C5-C6-N7-N8 0°; N7-N8-C9-C10 120°; C12-C13-O14-H36 173°; hydrogen bond O14-H···O17 2.10 Å      0.110
5          C1-C2-N3-H26 176°; C1-C2-C4-C5 47°; C5-C6-N7-N8 -1°; N7-N8-C9-C10 130°; C12-C13-O14-H36 60°                                        0.133

## CO/C(CC#N)=N\Cc1ccncc1

conformer  shape                                                                    relative energy (eV)
1          C1-O2-C3-C4 8°; O2-C3-C4-C5 67°; C3-N7-C8-C9 177°; N7-C8-C9-C10 9°       0.000
2          C1-O2-C3-C4 12°; O2-C3-C4-C5 65°; C3-N7-C8-C9 80°; N7-C8-C9-C10 -112°    0.017
3          C1-O2-C3-C4 -14°; O2-C3-C4-C5 -64°; C3-N7-C8-C9 -78°; N7-C8-C9-C10 125°  0.018